# Bond dissociation enthalpies, calculated (gas phase, 298.15 K, some bonds left out, ±0.02 eV)

## OB(O)Nc1nnno1

bond	radicals formed	bond dissociation enthalpy (eV)
N-H	OB(O)[N]c1nnno1 + [H]	4.851
O-H	[O]B(O)Nc1nnno1 + [H]	5.262
B-N	O[B]O + [NH]c1nnno1	5.491
B-O	[OH] + O[B]Nc1nnno1	6.515

## OB(O)OB(O)C(=Cc1ccns1)c1ccsn1

bond	radicals formed	bond dissociation enthalpy (eV)
C-H	OB(O)OB(O)C(=[C]c1ccns1)c1ccsn1 + [H]	4.280
C-H	OB(O)OB(O)C(=Cc1c[c]ns1)c1ccsn1 + [H]	4.803
C-C	OB(O)OB(O)[C]=Cc1ccns1 + [c]1ccsn1	4.920
C-H	OB(O)OB(O)C(=Cc1ccns1)c1[c]csn1 + [H]	5.014
C-H	OB(O)OB(O)C(=Cc1[c]cns1)c1ccsn1 + [H]	5.016
C-C	[CH]=C(B(O)OB(O)O)c1ccsn1 + [c]1ccns1	5.084
C-H	OB(O)OB(O)C(=Cc1ccns1)c1c[c]sn1 + [H]	5.097
C-B	O[B]OB(O)O + [C](=Cc1ccns1)c1ccsn1	5.129
O-H	[O]B(O)OB(O)C(=Cc1ccns1)c1ccsn1 + [H]	5.264
O-H	[O]B(OB(O)O)C(=Cc1ccns1)c1ccsn1 + [H]	5.285
B-O	O[B]O + [O]B(O)C(=Cc1ccns1)c1ccsn1	6.347
B-O	[O]B(O)O + O[B]C(=Cc1ccns1)c1ccsn1	6.523
B-O	[OH] + O[B]OB(O)C(=Cc1ccns1)c1ccsn1	6.553
B-O	OB(O)O[B]C(=Cc1ccns1)c1ccsn1 + [OH]	6.776